## Bonds broken and formed, computed (isolated molecules, 298.15 K, bond dissociation enthalpies in kJ/mol, ±2 kJ/mol)

CC(C)(C)C(C)(C)CS + CCl -> CSCC(C)(C)C(C)(C)C + Cl; broken S-H in CC(C)(C)C(C)(C)CS 362, C-Cl in CCl 350; formed S-C in CSCC(C)(C)C(C)(C)C 302, H-Cl in Cl 431; ΔH 712 - 733 = -21 kJ/mol